Computed proton affinities (isolated molecules, 298.15 K, ±2 kJ/mol)

CSC1CC1C(C)(C)C

ion formed: atom, proton affinity (kJ/mol)
C[SH+]C1CC1C(C)(C)C: S, 860

CN=C(CC1CO1)C1CCC1

C[NH+]=C(CC1CO1)C1CCC1: N, 993

NCCC(N)=O

NC(=O)CC[NH3+]: N, 957

O=C1OCC1OC(F)(F)F

[OH+]=C1OCC1OC(F)(F)F: O, 757
O=C1OCC1[OH+]C(F)(F)F: O, 636

CC(=O)Nc1ccc(C=O)cn1

CC(=O)Nc1ccc(C=[OH+])cn1: O, 860
CC(=[OH+])Nc1ccc(C=O)cn1: O, 857

NC(=O)c1cncn1C(=O)CCl

NC(=O)c1c[nH+]cn1C(=O)CCl: N, 914
NC(=[OH+])c1cncn1C(=O)CCl: O, 893